Electron affinities of radicals, computed (gas phase, 298.15 K, ±2 kJ/mol):

| radical | anion | electron affinity (kJ/mol) |
| --- | --- | --- |
| [C]#Cc1cccc(C(=O)CC#N)c1 | [C-]#Cc1cccc(C(=O)CC#N)c1 | 360.0 |
| C#Cc1cccc(C(=O)[CH]C#N)c1 | C#Cc1cccc(C(=O)[CH-]C#N)c1 | 303.6 |
| O=C(OC12CCCCC1CCCN2)C1=CN=C[N]1 | O=C(OC12CCCCC1CCCN2)c1cnc[n-]1 | 325.7 |
| CN(C)C[C](Br)S(C)=O | CN(C)C[C-](Br)S(C)=O | 203.6 |
| [CH2]S(=O)C(Br)CN(C)C | [CH2-]S(=O)C(Br)CN(C)C | 199.0 |
| O=C([CH]C1CC1)NCF | O=C([CH-]C1CC1)NCF | 158.2 |
| O=C(CC1CC1)[N]CF | O=C(CC1CC1)[N-]CF | 298.9 |
| [CH2]S(=O)(=O)N1CCC(C)C1 | [CH2-]S(=O)(=O)N1CCC(C)C1 | 209.6 |
| CC(C)(C)c1ccccc1OC12CCCCC13[N]CCC3NCC2 | CC(C)(C)c1ccccc1OC12CCCCC13[N-]CCC3NCC2 | 130.5 |
| CC(C)(C)c1ccccc1OC12CCCCC13NCCC3[N]CC2 | CC(C)(C)c1ccccc1OC12CCCCC13NCCC3[N-]CC2 | 116.1 |
| [C]#Cc1cn[nH]c1[N+](=O)[O-] | [C-]#Cc1cn[nH]c1[N+](=O)[O-] | 358.1 |
| C#CC1=C([N+](=O)[O-])[N]N=C1 | C#Cc1cn[n-]c1[N+](=O)[O-] | 397.1 |